Calculated enthalpies of isomers (gas phase, 298.15 K):

C16H24F2N4O (±1.4 kJ/mol):

isomer: relative enthalpy (kJ/mol)
- CO[C@]12CCC[C@@]1(C(F)F)CCN(CCCc1cncnn1)C2: 0.0
- CO[C@]12CCC[C@]1(C(F)F)CCN(CCCc1cncnn1)C2: 19.0

C18H27NOS (±1.3 kJ/mol):

- CC(C)(CC(=O)c1cccs1)[C@H]1C[C@H]2CCCCN[C@H]2C1: 0.0
- CC(C)(CC(=O)c1cccs1)[C@H]1C[C@@H]2CCCCN[C@H]2C1: 6.4
- CC(C)(CC(=O)c1cccs1)[C@H]1C[C@@H]2CCCCN[C@@H]2C1: 7.3
- CC(C)(CC(=O)c1cccs1)[C@H]1C[C@H]2CCCCN[C@@H]2C1: 7.9

C4H11N3 (±0.7 kJ/mol):

- NCC/C=N/CN: 0.0
- NCC/C=N\CN: 18.1

C4H9ClN2S (±1.5 kJ/mol):

- CCNC(=S)NCCl: 0.0
- SN1CCN(Cl)CC1: 190.4

C9H14O3 (±0.9 kJ/mol):

- CC[C@H]1CCC(=O)[C@@H](C(=O)O)C1: 0.0
- CC[C@H]1CCC(=O)[C@H](C(=O)O)C1: 4.2

C6H6BrN (±1.5 kJ/mol):

- BrCc1ccncc1: 0.0
- N#C[C@H]1CCC=C1Br: 62.3
- N#C[C@H]1C[C@H]1/C=C\Br: 147.9
- N#C/C=C/[C@H]1C[C@H]1Br: 150.9
- C#CC[C@H](Br)CC#N: 172.2
- C#C[C@H](Br)CCC#N: 178.5
- C#CCC[C@H](Br)C#N: 187.1
- C#CC/C=C/C=N/Br: 310.5

C10H13NS (±0.9 kJ/mol):

- C=C(C)C/C(=N\C)c1cccs1: 0.0
- C=C(C)C/C(=N/C)c1cccs1: 9.4

C5H4F3N3O3S (±1 kJ/mol):

- N[C@]1(OC(F)(F)F)c2nonc2O[C@@H]1S: 0.0
- N[C@]1(OC(F)(F)F)c2nonc2O[C@H]1S: 3.6